Calculated bond dissociation enthalpies (gas phase, 298.15 K, some bonds left out, ±0.02 eV)

[N-]=[N+]=NCC=CCCl:

bond: radicals formed; bond dissociation enthalpy (eV)
C-N: [N]=[N+]=[N-] + [CH2]C=CCCl; 2.468
C-C: [CH2]N=[N+]=[N-] + [CH]=CCCl; 4.039
C-C: [CH]=CCN=[N+]=[N-] + [CH2]Cl; 4.319
C-Cl: [CH2]C=CCN=[N+]=[N-] + chlorine atom, [Cl]; 3.011
C-H: [N-]=[N+]=N[CH]C=CCCl + hydrogen atom, [H]; 3.417
C-H: [N-]=[N+]=NC[C]=CCCl + hydrogen atom, [H]; 4.771
C-H: [N-]=[N+]=NCC=[C]CCl + hydrogen atom, [H]; 4.718
C-H: [N-]=[N+]=NCC=C[CH]Cl + hydrogen atom, [H]; 3.651

C#CCC(CCl)N=O:

C-C: C#C[CH2] + O=N[CH]CCl; 2.157
C-C: C#CC[CH]N=O + [CH2]Cl; 2.532
C-Cl: C#CCC([CH2])N=O + chlorine atom, [Cl]; 3.572
C-N: C#CC[CH]CCl + [N]=O; 1.655
C-H: [C]#CCC(CCl)N=O + hydrogen atom, [H]; 5.787
C-H: C#C[CH]C(CCl)N=O + hydrogen atom, [H]; 3.881
C-H: C#CC[C](CCl)N=O + hydrogen atom, [H]; 3.008
C-H: C#CCC([CH]Cl)N=O + hydrogen atom, [H]; 4.189

O=C(S)CC(=O)CCl:

C-S: O=[C]CC(=O)CCl + sulfanyl radical, [SH]; 3.228
C-C: O=[C]S + [CH2]C(=O)CCl; 3.187
C-C: [CH2]C(=O)S + O=[C]CCl; 3.370
C-C: O=[C]CC(=O)S + [CH2]Cl; 3.535
C-Cl: [CH2]C(=O)CC(=O)S + chlorine atom, [Cl]; 3.304
S-H: O=C([S])CC(=O)CCl + hydrogen atom, [H]; 3.860
C-H: O=C(S)[CH]C(=O)CCl + hydrogen atom, [H]; 4.042
C-H: O=C(S)CC(=O)[CH]Cl + hydrogen atom, [H]; 3.912

CC(C)CSCC(C)C:

C-C: methyl radical, [CH3] + C[CH]CSCC(C)C; 3.774
C-C: isopropyl radical, C[CH]C + [CH2]SCC(C)C; 3.477
C-S: [CH2]C(C)C + CC(C)C[S]; 3.190
C-H: [CH2]C(C)CSCC(C)C + hydrogen atom, [H]; 4.410
C-H: C[C](C)CSCC(C)C + hydrogen atom, [H]; 4.121
C-H: CC(C)[CH]SCC(C)C + hydrogen atom, [H]; 4.024

ONCc1ccccn1:

N-O: hydroxyl radical, [OH] + [NH]Cc1ccccn1; 2.737
C-N: [NH]O + [CH2]c1ccccn1; 2.589
C-C: [CH2]NO + [c]1ccccn1; 4.129
O-H: [O]NCc1ccccn1 + hydrogen atom, [H]; 3.290
N-H: O[N]Cc1ccccn1 + hydrogen atom, [H]; 3.565
C-H: ON[CH]c1ccccn1 + hydrogen atom, [H]; 3.536
C-H: ONCc1[c]cccn1 + hydrogen atom, [H]; 4.905
C-H: ONCc1c[c]ccn1 + hydrogen atom, [H]; 4.853
C-H: ONCc1cc[c]cn1 + hydrogen atom, [H]; 4.927
C-H: ONCc1ccc[c]n1 + hydrogen atom, [H]; 4.656

O=C(O)N1CC1Cl:

C-O: O=[C]N1CC1Cl + hydroxyl radical, [OH]; 4.761
C-N: O=[C]O + ClC1C[N]1; 3.851
C-Cl: O=C(O)N1[CH]C1 + chlorine atom, [Cl]; 3.853
O-H: [O]C(=O)N1CC1Cl + hydrogen atom, [H]; 4.766
C-H: O=C(O)N1[CH]C1Cl + hydrogen atom, [H]; 4.694
C-H: O=C(O)N1C[C]1Cl + hydrogen atom, [H]; 4.501

OCC(Cl)CO:

C-O: hydroxyl radical, [OH] + [CH2]C(Cl)CO; 4.076
C-C: [CH2]O + OC[CH]Cl; 3.784
C-Cl: OC[CH]CO + chlorine atom, [Cl]; 3.768
O-H: [O]CC(Cl)CO + hydrogen atom, [H]; 4.583
C-H: O[CH]C(Cl)CO + hydrogen atom, [H]; 4.067
C-H: OC[C](Cl)CO + hydrogen atom, [H]; 4.258

[O-][O+]=CC(F)F:

C-F: [O-][O+]=C[CH]F + fluorine atom, [F]; 3.515
C-H: [O-][O+]=C[C](F)F + hydrogen atom, [H]; 2.971